Computed enthalpies of isomers of C13H19N3O5S (gas phase, 298.15 K, ±4 kJ/mol)

| isomer | relative enthalpy (kJ/mol) |
| --- | --- |
| CC(=O)NCN(C)c1nc(C)ccc1C(=O)OCS(C)(=O)=O | 0.0 |
| NS(=O)(=O)[C@H]1CC[C@H]2CCCCO[C@@]2(C(=O)c2ccno2)N1 | 205.7 |